# Bond dissociation enthalpies (computed, isolated molecules, 298.15 K, machine-learned potential, ±0.5 kcal/mol)

## C#CCC(c1ccccc1)c1ccncc1

bond: radicals formed | bond dissociation enthalpy (kcal/mol)
- C-C: C#C[CH2] + [CH](c1ccccc1)c1ccncc1 | 60.8
- C-H: C#CC[C](c1ccccc1)c1ccncc1 + [H] (hydrogen atom) | 84.8
- C-H: C#C[CH]C(c1ccccc1)c1ccncc1 + [H] (hydrogen atom) | 89.6
- C-C: C#CC[CH]c1ccccc1 + [c]1ccncc1 | 90.1
- C-C: C#CC[CH]c1ccncc1 + [c]1ccccc1 (phenyl radical) | 91.5
- C-H: C#CCC(c1c[c]ncc1)c1ccccc1 + [H] (hydrogen atom) | 107.2
- C-H: C#CCC(c1[c]cccc1)c1ccncc1 + [H] (hydrogen atom) | 111.7
- C-H: C#CCC(c1[c]cncc1)c1ccccc1 + [H] (hydrogen atom) | 112.4
- C-H: C#CCC(c1c[c]ccc1)c1ccncc1 + [H] (hydrogen atom) | 112.7
- C-H: C#CCC(c1cc[c]cc1)c1ccncc1 + [H] (hydrogen atom) | 113.0
- C-C: [C]#C + [CH2]C(c1ccccc1)c1ccncc1 | 125.4
- C-H: [C]#CCC(c1ccccc1)c1ccncc1 + [H] (hydrogen atom) | 133.5

## C=C(C)C(C#CC)c1ccccc1

- C-H: C=C(C)[C](C#CC)c1ccccc1 + [H] (hydrogen atom) | 75.4
- C-C: C=[C]C + CC#C[CH]c1ccccc1 | 76.8
- C-C: C=C(C)[CH]C#CC + [c]1ccccc1 (phenyl radical) | 81.2
- C-H: [CH2]C(=C)C(C#CC)c1ccccc1 + [H] (hydrogen atom) | 89.9
- C-H: [CH2]C#CC(C(=C)C)c1ccccc1 + [H] (hydrogen atom) | 90.9
- C-C: C=[C]C(C#CC)c1ccccc1 + [CH3] (methyl radical) | 101.5
- C-C: C=C(C)[CH]c1ccccc1 + [C]#CC | 106.1
- C-H: [CH]=C(C)C(C#CC)c1ccccc1 + [H] (hydrogen atom) | 112.0
- C-H: C=C(C)C(C#CC)c1c[c]ccc1 + [H] (hydrogen atom) | 112.4
- C-H: C=C(C)C(C#CC)c1cc[c]cc1 + [H] (hydrogen atom) | 112.9
- C-H: C=C(C)C(C#CC)c1[c]cccc1 + [H] (hydrogen atom) | 112.9
- C-C: [C]#CC(C(=C)C)c1ccccc1 + [CH3] (methyl radical) | 125.6

## C=C(C)C(F)c1ccccc1

- C-H: C=C(C)[C](F)c1ccccc1 + [H] (hydrogen atom) | 82.0
- C-C: C=[C]C + F[CH]c1ccccc1 | 87.9
- C-H: [CH2]C(=C)C(F)c1ccccc1 + [H] (hydrogen atom) | 89.8
- C-C: C=C(C)[CH]F + [c]1ccccc1 (phenyl radical) | 90.0
- C-F: C=C(C)[CH]c1ccccc1 + [F] (fluorine atom) | 96.5
- C-C: C=[C]C(F)c1ccccc1 + [CH3] (methyl radical) | 101.8
- C-H: [CH]=C(C)C(F)c1ccccc1 + [H] (hydrogen atom) | 112.3
- C-H: C=C(C)C(F)c1c[c]ccc1 + [H] (hydrogen atom) | 112.6
- C-H: C=C(C)C(F)c1[c]cccc1 + [H] (hydrogen atom) | 112.9
- C-H: C=C(C)C(F)c1cc[c]cc1 + [H] (hydrogen atom) | 113.0

## C=C(C)C(c1ccccc1)S(C)=O

- C-S: C=C(C)[CH]c1ccccc1 + C[S]=O | 36.7
- C-S: C=C(C)C([S]=O)c1ccccc1 + [CH3] (methyl radical) | 54.8
- C-H: C=C(C)[C](c1ccccc1)S(C)=O + [H] (hydrogen atom) | 84.8
- C-C: C=[C]C + CS(=O)[CH]c1ccccc1 | 87.6
- C-H: [CH2]C(=C)C(c1ccccc1)S(C)=O + [H] (hydrogen atom) | 88.9
- C-C: C=C(C)[CH]S(C)=O + [c]1ccccc1 (phenyl radical) | 90.9
- C-C: C=[C]C(c1ccccc1)S(C)=O + [CH3] (methyl radical) | 97.4
- C-H: [CH2]S(=O)C(C(=C)C)c1ccccc1 + [H] (hydrogen atom) | 101.2
- C-H: [CH]=C(C)C(c1ccccc1)S(C)=O + [H] (hydrogen atom) | 111.5
- C-H: C=C(C)C(c1[c]cccc1)S(C)=O + [H] (hydrogen atom) | 112.1
- C-H: C=C(C)C(c1c[c]ccc1)S(C)=O + [H] (hydrogen atom) | 112.7
- C-H: C=C(C)C(c1cc[c]cc1)S(C)=O + [H] (hydrogen atom) | 112.9

## C=CC(O)c1ccccc1

- C-O: C=C[CH]c1ccccc1 + [OH] (hydroxyl radical) | 73.0
- C-H: C=C[C](O)c1ccccc1 + [H] (hydrogen atom) | 74.2
- C-C: C=C[CH]O + [c]1ccccc1 (phenyl radical) | 83.1
- C-C: [CH]=C (vinyl radical) + O[CH]c1ccccc1 | 85.0
- O-H: C=CC([O])c1ccccc1 + [H] (hydrogen atom) | 106.7
- C-H: C=[C]C(O)c1ccccc1 + [H] (hydrogen atom) | 109.7
- C-H: [CH]=CC(O)c1ccccc1 + [H] (hydrogen atom) | 111.2
- C-H: C=CC(O)c1c[c]ccc1 + [H] (hydrogen atom) | 112.4
- C-H: C=CC(O)c1[c]cccc1 + [H] (hydrogen atom) | 112.7
- C-H: C=CC(O)c1cc[c]cc1 + [H] (hydrogen atom) | 112.8

## C=CC([SiH3])c1ccccc1

- C-Si: C=C[CH]c1ccccc1 + [SiH3] | 63.1
- C-H: C=C[C]([SiH3])c1ccccc1 + [H] (hydrogen atom) | 80.1
- C-C: C=C[CH][SiH3] + [c]1ccccc1 (phenyl radical) | 86.0
- C-C: [CH]=C (vinyl radical) + [SiH3][CH]c1ccccc1 | 86.3
- Si-H: C=CC([SiH2])c1ccccc1 + [H] (hydrogen atom) | 92.4
- C-H: C=[C]C([SiH3])c1ccccc1 + [H] (hydrogen atom) | 106.2
- C-H: [CH]=CC([SiH3])c1ccccc1 + [H] (hydrogen atom) | 111.4
- C-H: C=CC([SiH3])c1[c]cccc1 + [H] (hydrogen atom) | 112.4
- C-H: C=CC([SiH3])c1c[c]ccc1 + [H] (hydrogen atom) | 112.5
- C-H: C=CC([SiH3])c1cc[c]cc1 + [H] (hydrogen atom) | 113.1

## C=CC(c1ccccc1)c1ccc(OC)cc1

- C-O: C=CC(c1ccccc1)c1ccc([O])cc1 + [CH3] (methyl radical) | 64.0
- C-H: C=C[C](c1ccccc1)c1ccc(OC)cc1 + [H] (hydrogen atom) | 75.5
- C-C: C=C[CH]c1ccc(OC)cc1 + [c]1ccccc1 (phenyl radical) | 79.7
- C-C: C=C[CH]c1ccccc1 + COc1cc[c]cc1 | 80.9
- C-C: [CH]=C (vinyl radical) + COc1ccc([CH]c2ccccc2)cc1 | 82.2
- C-H: [CH2]Oc1ccc(C(C=C)c2ccccc2)cc1 + [H] (hydrogen atom) | 97.5
- C-O: C=CC(c1cc[c]cc1)c1ccccc1 + C[O] (methoxy radical) | 101.9
- C-H: C=[C]C(c1ccccc1)c1ccc(OC)cc1 + [H] (hydrogen atom) | 107.8
- C-H: [CH]=CC(c1ccccc1)c1ccc(OC)cc1 + [H] (hydrogen atom) | 111.5
- C-H: C=CC(c1c[c]c(OC)cc1)c1ccccc1 + [H] (hydrogen atom) | 112.4
- C-H: C=CC(c1c[c]ccc1)c1ccc(OC)cc1 + [H] (hydrogen atom) | 112.4
- C-H: C=CC(c1[c]cc(OC)cc1)c1ccccc1 + [H] (hydrogen atom) | 112.5
- C-H: C=CC(c1[c]cccc1)c1ccc(OC)cc1 + [H] (hydrogen atom) | 112.7
- C-H: C=CC(c1cc[c]cc1)c1ccc(OC)cc1 + [H] (hydrogen atom) | 112.9

## C=CCC(C)c1ccccc1

- C-C: [CH2]C=C (allyl radical) + C[CH]c1ccccc1 | 62.0
- C-C: C=CC[CH]c1ccccc1 + [CH3] (methyl radical) | 77.4
- C-H: C=C[CH]C(C)c1ccccc1 + [H] (hydrogen atom) | 86.1
- C-H: C=CC[C](C)c1ccccc1 + [H] (hydrogen atom) | 87.1
- C-C: [CH]=C (vinyl radical) + [CH2]C(C)c1ccccc1 | 100.8
- C-C: C=CC[CH]C + [c]1ccccc1 (phenyl radical) | 101.5
- C-H: [CH2]C(CC=C)c1ccccc1 + [H] (hydrogen atom) | 101.6
- C-H: C=[C]CC(C)c1ccccc1 + [H] (hydrogen atom) | 108.0
- C-H: [CH]=CCC(C)c1ccccc1 + [H] (hydrogen atom) | 111.0
- C-H: C=CCC(C)c1[c]cccc1 + [H] (hydrogen atom) | 111.9
- C-H: C=CCC(C)c1c[c]ccc1 + [H] (hydrogen atom) | 112.4
- C-H: C=CCC(C)c1cc[c]cc1 + [H] (hydrogen atom) | 112.9